Bond strengths of CC(=O)Oc1nc(C(C)(C)C)cs1 (calculated, isolated molecules, 298.15 K, from a machine-learned potential, ±2 kJ/mol)

| bond | radicals formed | bond dissociation enthalpy (kJ/mol) |
| --- | --- | --- |
| C-C | [CH3] + CC(C)(C)c1csc(O[C]=O)n1 | 393 |
| C-O | C[C]=O + CC(C)(C)c1csc([O])n1 | 266 |
| C-O | CC([O])=O + CC(C)(C)c1cs[c]n1 | 407 |
| C-C | CC(=O)Oc1n[c]cs1 + C[C](C)C | 438 |
| C-C | C[C](C)c1csc(OC(C)=O)n1 + [CH3] | 329 |
| C-H | [CH2]C(=O)Oc1nc(C(C)(C)C)cs1 + [H] | 413 |
| C-H | [CH2]C(C)(C)c1csc(OC(C)=O)n1 + [H] | 430 |
| C-H | CC(=O)Oc1nc(C(C)(C)C)[c]s1 + [H] | 493 |